Geometry (computed, isolated molecules, Å, at the energy minimum)

23
C8H12N2Si
H -1.589 1.123 2.227
H -0.249 -1.957 -2.881
H -0.475 -2.671 -0.385
C 1.471 0.807 0.849
H 1.326 -1.265 -3.312
H -1.730 1.413 -0.148
H 1.999 0.810 -0.095
H -0.208 0.750 4.247
H -0.282 2.053 -0.948
C 2.158 0.609 2.038
C 0.091 1.005 0.886
H 3.230 0.460 2.028
N 1.576 0.586 3.241
Si -1.451 -1.599 -0.655
C -0.685 1.208 -0.390
H -2.430 -2.077 -1.650
H -2.160 -1.249 0.590
C 0.262 -1.049 -3.216
C -0.521 0.981 2.134
H -0.106 -0.789 -4.207
C -0.585 -0.017 -1.276
N 0.100 0.098 -2.347
C 0.255 0.771 3.269

Structure: C/N=C(\[SiH3])Cc1ccncc1

15
C3H8BNO2
C -1.898 -0.235 1.690
H -2.494 -1.132 1.527
C -0.629 0.703 -0.028
H 1.017 1.753 -0.837
H -1.374 1.508 -0.046
N -0.756 -0.255 0.797
H 3.199 -1.025 -1.797
C 0.506 0.798 -0.998
H -1.546 -0.258 2.719
O 1.513 -1.425 -0.134
O 2.602 -0.278 -1.876
H -2.529 0.646 1.545
H 0.093 0.892 -2.007
B 1.577 -0.372 -0.979
H 0.718 -1.321 0.425

Structure: C/N=C/CB(O)O

17
C5H9NO2
H -3.549 -1.558 -2.007
C -2.528 -1.210 -2.113
H 3.162 1.416 0.991
O -0.145 -0.212 -1.686
H 3.582 -0.144 1.738
C -0.599 0.268 0.635
H 1.221 1.384 0.032
H -0.838 -0.501 1.367
H -1.264 1.114 0.826
C 0.830 0.686 0.778
H -2.467 -0.417 -2.854
C 2.912 0.713 1.791
N 1.542 0.240 1.726
H 3.073 1.194 2.755
H -1.872 -2.024 -2.407
C -0.905 -0.236 -0.751
O -2.155 -0.714 -0.822

Structure: C/N=C/CC(=O)OC

14
C4H6F3N
C -2.049 0.479 -0.501
H 3.179 -0.749 0.593
H 2.086 0.038 1.757
F -3.062 0.284 -1.351
C 0.207 -0.303 0.207
C -0.945 -0.519 -0.726
F -1.628 1.737 -0.663
F -2.550 0.388 0.741
C 2.441 0.040 0.722
H -0.010 -0.292 1.280
H 2.936 0.986 0.513
N 1.379 -0.151 -0.247
H -1.381 -1.507 -0.574
H -0.602 -0.433 -1.753

Structure: C/N=C/CC(F)(F)F

14
C4H7F2N
H 2.146 -0.695 0.591
H -0.195 2.134 -2.233
N -0.501 0.347 -1.224
F 1.245 -0.222 2.297
H -1.841 1.532 -2.276
H -0.683 -1.607 1.273
C -0.969 1.656 -1.637
H -1.229 2.306 -0.795
C 0.020 -1.201 0.544
H 0.126 -1.898 -0.285
C 1.352 -1.069 1.236
F 1.740 -2.274 1.727
H -0.753 0.872 0.760
C -0.459 0.118 0.022

Structure: C/N=C/CC(F)F